## Geometry and vibrations of CCC(C)(C)c1ncsn1, C7H12N2S, calculated (isolated molecules, Å, at the energy minimum)

Frequencies (harmonic, cm-1): 42, 77, 136, 192, 226, 233, 257, 287, 323, 334, 360, 470, 482, 520, 561, 673, 766, 787, 810, 846, 855, 875, 934, 957, 964, 1016, 1026, 1078, 1093, 1189, 1213, 1258, 1265, 1301, 1349, 1370, 1398, 1419, 1421, 1431, 1483, 1492, 1497, 1504, 1507, 1508, 1516, 1533, 3032, 3034, 3040, 3043, 3083, 3108, 3112, 3118, 3121, 3125, 3137, 3229
Zero-point energy: 5.022 eV
Entropy at 298.15 K (vibrations below 60 cm^-1 counted as 60): 419.1 J/(mol K)
Rotational constants (GHz): 1.945, 0.817, 0.790

22
CCC(C)(C)c1ncsn1 C7H12N2S
H -0.995 1.621 0.427
H -1.154 -0.394 1.944
H -3.411 -1.569 -1.616
H -0.151 1.549 -1.849
H 1.471 1.921 -1.244
N -0.137 -2.098 -0.565
H -0.960 1.114 2.830
C -0.453 -0.821 -0.603
H 0.607 1.958 1.062
S -1.452 -2.965 -1.045
H 2.320 -0.908 -0.554
H 1.703 -1.010 1.086
H 1.217 0.513 -2.280
H 2.516 0.466 0.542
N -1.722 -0.471 -1.002
C -0.469 0.432 2.137
C 1.844 -0.339 0.243
C -2.386 -1.560 -1.278
C 0.527 0.263 -0.235
C -0.103 1.155 0.848
H 0.410 0.028 2.637
C 0.778 1.114 -1.484